Reaction energies (computed, isolated molecules, 298.15 K, machine-learned potential, ±0.6 kcal/mol)

reaction: ΔH (kcal/mol) | ΔG (kcal/mol)
C#CC(O)C(=O)OC + O (water) → C#CC(O)C(=O)O + CO (methanol): 5.6 | 4.5
C#CC(O)C(=O)OC + ClCl (chlorine) → C#CC(O)(Cl)C(=O)OC + Cl (hydrogen chloride): -28.0 | -27.0
C#CC(O)C(=O)OC + [H][H] (hydrogen) → C=CC(O)C(=O)OC: -45.1 | -35.9
C#CC(O)C(=O)OC → C#CC(=O)C(=O)OC + [H][H] (hydrogen): 22.7 | 14.0
C#CC(O)C(=O)OC + C (methane) → C#CC(C)O + COC=O (methyl formate): 5.5 | 3.6
C#CC(O)C(=O)OC + C (methane) → C#CCO (hydroxymethylacetylene) + COC(C)=O (methyl acetate): 2.5 | -0.3
C#CC(O)C(=O)OC + ClCl (chlorine) → C#CC(O)C(=O)OCCl + Cl (hydrogen chloride): -27.1 | -26.4
C#CC(O)C(=O)OCBr + Cl (hydrogen chloride) → C#CC(O)C(=O)OCCl + Br (hydrogen bromide): 1.5 | 1.3
C#CC(O)C(=O)OCBr + O (water) → C#CC(O)C(=O)O + OCBr: 0.4 | -1.2
C#CC(O)C(=O)OCBr → C#CC(=O)C(=O)OCBr + [H][H] (hydrogen): 22.9 | 14.0
C#CC(O)C(=O)OCBr + C (methane) → C#CC(C)O + O=COCBr: 7.1 | 4.6
C#CC(O)C(=O)OCBr + ClCl (chlorine) → C#CC(O)(Cl)C(=O)OCBr + Cl (hydrogen chloride): -27.5 | -26.5
C#CC(O)C(=O)OCBr + N (ammonia) → C#CC(O)C(=O)OCN + Br (hydrogen bromide): -4.0 | -3.7
C#CC(O)C(=O)OCBr + [H][H] (hydrogen) → C=CC(O)C(=O)OCBr: -44.5 | -35.6
C#CC(O)C(=O)OCBr + ClCl (chlorine) → C#CC(O)C(=O)OC(Cl)Br + Cl (hydrogen chloride): -23.9 | -23.4
C#CC(O)C(=O)OCC + [H][H] (hydrogen) → C=CC(O)C(=O)OCC: -45.1 | -36.1
C#CC(O)C(=O)OCC + C (methane) → C#CC(C)O + CCOC=O: 5.8 | 3.5
C#CC(O)C(=O)OCC + ClCl (chlorine) → C#CC(O)(Cl)C(=O)OCC + Cl (hydrogen chloride): -28.2 | -27.4
C#CC(O)C(=O)OCC → C#CC(=O)C(=O)OCC + [H][H] (hydrogen): 22.7 | 13.7
C#CC(O)C(=O)OCC + ClCl (chlorine) → C#CC(O)C(=O)OC(C)Cl + Cl (hydrogen chloride): -29.8 | -29.1
C#CC(O)C(=O)OCC + O (water) → C#CC(O)C(=O)O + CCO (ethanol): 5.7 | 4.2
C#CC(O)C(=O)OCC#N + [H][H] (hydrogen) → C=CC(O)C(=O)OCC#N: -45.3 | -36.2
C#CC(O)C(=O)OCC#N + ClCl (chlorine) → C#CC(O)(Cl)C(=O)OCC#N + Cl (hydrogen chloride): -27.4 | -26.3
C#CC(O)C(=O)OCC#N → C#CC(=O)C(=O)OCC#N + [H][H] (hydrogen): 22.9 | 14.1
C#CC(O)C(=O)OCC#N + ClCl (chlorine) → C#CC(O)C(=O)OC(Cl)C#N + Cl (hydrogen chloride): -23.5 | -22.9
C#CC(O)C(=O)OCC#N + O (water) → C#CC(O)C(=O)O + N#CCO: 1.6 | 0.1
C#CC(O)C(=O)OCC#N + C (methane) → C#CC(O)C(=O)OC + CC#N (acetonitrile): -4.2 | -5.6
C#CC(O)C(=O)OCC#N + O (water) → C#CC(O)C(=O)OCC(N)=O: -23.4 | -12.2
C#CC(O)C(=O)OCC#N + C (methane) → C#CC(O)C(=O)OCC + C#N (hydrogen cyanide): 0.8 | 0.5
C#CC(O)C(=O)OCC(=O)OC + C (methane) → C#CC (propyne) + COC(=O)COC(=O)CO: -1.1 | -2.7
C#CC(O)C(=O)OCC(=O)OC + O (water) → C#CC(O)C(=O)O + COC(=O)CO: 1.6 | -0.5
C#CC(O)C(=O)OCC(=O)OC + [H][H] (hydrogen) → C=CC(O)C(=O)OCC(=O)OC: -45.3 | -36.0
C#CC(O)C(=O)OCC(=O)OC + C (methane) → C#CC(O)C(=O)OC + COC(C)=O (methyl acetate): 1.2 | -2.2
C#CC(O)C(=O)OCC(=O)OC → C#CC(=O)C(=O)OCC(=O)OC + [H][H] (hydrogen): 22.9 | 14.1
C#CC(O)C(=O)OCC(=O)OC + O (water) → C#CC(O)C(=O)OCC(=O)O + CO (methanol): 5.4 | 4.0
C#CC(O)C(=O)OCC(=O)OC + ClCl (chlorine) → C#CC(O)C(=O)OCC(=O)OCCl + Cl (hydrogen chloride): -25.9 | -25.3
C#CC(O)C(=O)OCC(=O)OC + ClCl (chlorine) → C#CC(O)(Cl)C(=O)OCC(=O)OC + Cl (hydrogen chloride): -27.1 | -26.0
C#CC(O)C(=O)OCC(C)C + ClCl (chlorine) → C#CC(O)(Cl)C(=O)OCC(C)C + Cl (hydrogen chloride): -28.2 | -27.2
C#CC(O)C(=O)OCC(C)C + C (methane) → C#CC(O)C(=O)OCC + CCC (propane): 4.9 | 2.8
C#CC(O)C(=O)OCC(C)C + ClCl (chlorine) → C#CC(O)C(=O)OCC(C)(C)Cl + Cl (hydrogen chloride): -32.2 | -31.1
C#CC(O)C(=O)OCC(C)C + C (methane) → C#CC (propyne) + CC(C)COC(=O)CO: -0.2 | -1.9
C#CC(O)C(=O)OCC(C)C + [H][H] (hydrogen) → C=CC(O)C(=O)OCC(C)C: -44.8 | -35.7
C#CC(O)C(=O)OCC(C)C + O (water) → C#CC(O)C(=O)O + CC(C)CO: 6.3 | 4.3
C#CC(O)C(=O)OCC(C)C → C#CC(=O)C(=O)OCC(C)C + [H][H] (hydrogen): 23.0 | 13.8
C#CC(O)C(=O)OCC(N)=O + ClCl (chlorine) → C#CC(O)C(=O)OC(Cl)C(N)=O + Cl (hydrogen chloride): -25.3 | -24.6
C#CC(O)C(=O)OCC(N)=O + O (water) → C#CC(O)C(=O)OCC(=O)O + N (ammonia): 2.7 | 3.3
C#CC(O)C(=O)OCC(N)=O + ClCl (chlorine) → C#CC(O)(Cl)C(=O)OCC(N)=O + Cl (hydrogen chloride): -28.1 | -27.1
C#CC(O)C(=O)OCC(N)=O → C#CC(=O)C(=O)OCC(N)=O + [H][H] (hydrogen): 22.0 | 13.3
C#CC(O)C(=O)OCC(N)=O + O (water) → C#CC(O)C(=O)O + NC(=O)CO: 2.2 | 0.5
C#CC(O)C(=O)OCC(N)=O + C (methane) → C#C (acetylene) + CC(O)C(=O)OCC(N)=O: 0.9 | 0.9
C#CC(O)C(=O)OCC(N)=O + [H][H] (hydrogen) → C=CC(O)C(=O)OCC(N)=O: -44.5 | -35.5
C#CC(O)C(=O)OCC(N)=O + C (methane) → C#CC(O)C(=O)OC + CC(N)=O (acetamide): 3.2 | -0.3
C#CC(O)C(=O)OCC=C + BrBr (bromine) → C#CC(O)C(=O)OCC(Br)CBr: -29.4 | -17.4
C#CC(O)C(=O)OCC=C + Br (hydrogen bromide) → C#CC(O)C(=O)OCCCBr: -17.9 | -6.8
C#CC(O)C(=O)OCC=C + C (methane) → C#CC (propyne) + C=CCOC(=O)CO: -0.8 | -2.4
C#CC(O)C(=O)OCC=C + Br (hydrogen bromide) → C#CC(O)C(=O)OCC(C)Br: -20.3 | -9.2
C#CC(O)C(=O)OCC=C + C (methane) → C#CC(C)O + C=CCOC=O: 5.8 | 3.6
C#CC(O)C(=O)OCC=C + Cl (hydrogen chloride) → C#CC(O)C(=O)OCCCCl: -17.0 | -5.8
C#CC(O)C(=O)OCC=C + [H][H] (hydrogen) → C#CC(O)C(=O)OCCC: -32.2 | -23.4
C#CC(O)C(=O)OCC=C + ClCl (chlorine) → C#CC(O)C(=O)OC(Cl)C=C + Cl (hydrogen chloride): -28.9 | -28.3
C#CC(O)C(=O)OCCC + ClCl (chlorine) → C#CC(O)C(=O)OC(Cl)CC + Cl (hydrogen chloride): -29.7 | -29.1
C#CC(O)C(=O)OCCC + [H][H] (hydrogen) → C=CC(O)C(=O)OCCC: -44.7 | -35.8
C#CC(O)C(=O)OCCC + C (methane) → C#C (acetylene) + CCCOC(=O)C(C)O: 0.9 | 0.7
C#CC(O)C(=O)OCCC + O (water) → C#CC(O)C(=O)O + CCCO (1-propanol): 6.1 | 4.2
C#CC(O)C(=O)OCCC + ClCl (chlorine) → C#CC(O)C(=O)OCC(C)Cl + Cl (hydrogen chloride): -29.9 | -29.1
C#CC(O)C(=O)OCCC → C#CC(=O)C(=O)OCCC + [H][H] (hydrogen): 22.9 | 13.7
C#CC(O)C(=O)OCCN → C#CC(=O)C(=O)OCCN + [H][H] (hydrogen): 22.6 | 13.4
C#CC(O)C(=O)OCCN + O (water) → C#CC(O)C(=O)O + NCCO (ethanolamine): 3.9 | 2.3
C#CC(O)C(=O)OCCN + ClCl (chlorine) → C#CC(O)C(=O)OC(Cl)CN + Cl (hydrogen chloride): -30.3 | -29.7
C#CC(O)C(=O)OCCN + C (methane) → C#CCO (hydroxymethylacetylene) + CC(=O)OCCN: 3.0 | -0.4
C#CC(O)C(=O)OCCN + C (methane) → C#CC(O)C(=O)OCC + CN (methylamine): 4.8 | 2.5
C#CC(O)C(=O)OCCN + ClCl (chlorine) → C#CC(O)C(=O)OCC(N)Cl + Cl (hydrogen chloride): -34.2 | -33.4
C#CC(O)C(=O)OCCN + [H][H] (hydrogen) → C=CC(O)C(=O)OCCN: -44.7 | -36.0
C#CC(O)C(=O)OCCc1ccccc1 + ClCl (chlorine) → C#CC(O)C(=O)OCCc1ccc(Cl)cc1 + Cl (hydrogen chloride): -29.2 | -28.5
C#CC(O)C(=O)OCCc1ccccc1 + O[N+](=O)[O-] (nitric acid) → C#CC(O)C(=O)OCCc1cccc([N+](=O)[O-])c1 + O (water): -30.6 | -28.5
C#CC(O)C(=O)OCCc1ccccc1 + ClCl (chlorine) → C#CC(O)C(=O)OCC(Cl)c1ccccc1 + Cl (hydrogen chloride): -28.6 | -27.5
C#CC(O)C(=O)OCCc1ccccc1 + ClCl (chlorine) → C#CC(O)(Cl)C(=O)OCCc1ccccc1 + Cl (hydrogen chloride): -28.1 | -27.1
C#CC(O)C(=O)OCCc1ccccc1 → C#CC(=O)C(=O)OCCc1ccccc1 + [H][H] (hydrogen): 22.7 | 14.2
C#CC(O)C(=O)OCCc1ccccc1 + O[N+](=O)[O-] (nitric acid) → C#CC(O)C(=O)OCCc1ccc([N+](=O)[O-])cc1 + O (water): -30.6 | -28.4
C#CC(O)C(=O)OCCc1ccccc1 + O (water) → C#CC(O)C(=O)O + OCCc1ccccc1 ((2-hydroxyethyl)benzene): 4.8 | 2.7
C#CC(O)C(=O)OCCc1ccccc1 + C (methane) → C#CC(C)O + O=COCCc1ccccc1: 6.0 | 3.4
C#CC(O)C(=O)OCN + O (water) → C#CC(O)C(=O)O + NCO: 5.0 | 3.7
C#CC(O)C(=O)OCN + [H][H] (hydrogen) → C=CC(O)C(=O)OCN: -46.2 | -36.6
C#CC(O)C(=O)OCN + ClCl (chlorine) → C#CC(O)C(=O)OC(N)Cl + Cl (hydrogen chloride): -29.0 | -28.2
C#CC(O)C(=O)OCN + C (methane) → C#CC(C)O + NCOC=O: 6.1 | 3.9
C#CC(O)C(=O)OCN + ClCl (chlorine) → C#CC(O)(Cl)C(=O)OCN + Cl (hydrogen chloride): -28.3 | -27.3
C#CC(O)C(=O)OCN + C (methane) → C#CC (propyne) + NCOC(=O)CO: -0.6 | -2.0
C#CC(O)C(=O)OCN → C#CC(=O)C(=O)OCN + [H][H] (hydrogen): 22.6 | 13.8